## Enthalpies of isomers, computed (isolated molecules, 298.15 K, machine-learned potential, ±0.2 kcal/mol)

### C3H4F3NOS

isomer	ΔH relative to the lowest isomer listed (kcal/mol)
FC(F)(F)O[C@@H]1C[N@]1S	1.5
FC(F)(F)O[C@@H]1C[N@@]1S	0.0

### C12H13N2OP

isomer	ΔH relative to the lowest isomer listed (kcal/mol)
CP(C)[C@@H]1C(=O)N[C@@H]1c1ccc(C#N)cc1	1.0
CP(C)[C@@H]1C(=O)N[C@H]1c1ccc(C#N)cc1	0.0